Interaction energies of CCSC(C)=O and CN, O···N, computed (isolated molecules, molecules kept rigid in the shapes that they have in contact, zero with the same shapes far apart, ±0.4 kJ/mol):

distance (Å)	energy (kJ/mol)
2.68	-9.3
2.88	-18.5
3.08	-20.5
3.28	-19.4
3.48	-17.0
3.78	-13.2
4.08	-9.9
4.58	-6.0
5.08	-3.7
6.08	-1.6
7.08	-0.8
9.08	-0.3